Computed conformers (isolated molecules, atoms numbered as in the SMILES, hydrogens last, from a machine-learned potential, ±0.1 kcal/mol)

COCCOC(=O)OC[N+](=O)[O-]

conformer: shape, relative energy (kcal/mol)
1: C1-O2-C3-C4 -178°; O2-C3-C4-O5 72°; C3-C4-O5-C6 -172°; C4-O5-C6-O7 1°; O5-C6-O8-C9 175°, 0.00
2: C1-O2-C3-C4 177°; O2-C3-C4-O5 -66°; C3-C4-O5-C6 -80°; C4-O5-C6-O7 1°; O5-C6-O8-C9 175°, 0.04
3: C1-O2-C3-C4 176°; O2-C3-C4-O5 -68°; C3-C4-O5-C6 109°; C4-O5-C6-O7 6°; O5-C6-O8-C9 -175°, 0.28
4: C1-O2-C3-C4 -179°; O2-C3-C4-O5 -179°; C3-C4-O5-C6 179°; C4-O5-C6-O7 -1°; O5-C6-O8-C9 -175°, 0.57
5: C1-O2-C3-C4 177°; O2-C3-C4-O5 175°; C3-C4-O5-C6 84°; C4-O5-C6-O7 -1°; O5-C6-O8-C9 -175°, 0.63

CCOc1cc(N[C@H](Oc2nnn[nH]2)N(C)c2c[nH]cn2)[nH]n1

1: C1-C2-O3-C4 -80°; C2-O3-C4-C5 178°; C5-C6-N7-C8 -119°; C6-N7-C8-O9 -136°; N7-C8-O9-C10 69°; hydrogen bond N7-H···N21 2.01 Å; hydrogen bond N22-H···N11 2.14 Å, 0.00
2: C1-C2-O3-C4 180°; C2-O3-C4-C5 180°; C5-C6-N7-C8 -144°; C6-N7-C8-O9 -78°; N7-C8-O9-C10 -72°; hydrogen bond N7-H···N21 2.06 Å, 0.86
3: C1-C2-O3-C4 -80°; C2-O3-C4-C5 178°; C5-C6-N7-C8 146°; C6-N7-C8-O9 -161°; N7-C8-O9-C10 169°; hydrogen bond N14-H···N21 1.90 Å, 1.41
4: C1-C2-O3-C4 179°; C2-O3-C4-C5 179°; C5-C6-N7-C8 -144°; C6-N7-C8-O9 51°; N7-C8-O9-C10 67°, 2.22
5: C1-C2-O3-C4 80°; C2-O3-C4-C5 -178°; C5-C6-N7-C8 -176°; C6-N7-C8-O9 -79°; N7-C8-O9-C10 125°; hydrogen bond N22-H···N11 2.06 Å, 3.84

C[C@H]1C[C@]23CCCCC[C@]2([N+](=O)[O-])OC[C@]3(Br)[C@](C)(Cl)C1

1: C9-C10-N11-O12 -108°, 0.00
2: C9-C10-N11-O12 -15°, 0.71

C[C@H]1C[C@]23CCCCC[C@]2([N+](=O)[O-])OC[C@@]3(Br)[C@@](C)(Cl)C1

1: C9-C10-N11-O12 -20°, 0.00
2: C9-C10-N11-O12 165°, 0.79

C[C@H]1C[C@]23CCCCC[C@@]2([N+](=O)[O-])OC[C@]3(Br)[C@@](C)(Cl)C1

1: C9-C10-N11-O12 -64°, 0.00
2: C9-C10-N11-O12 133°, 2.90
3: C9-C10-N11-O12 121°, 7.02
4: C9-C10-N11-O12 -68°; C1 on C2 equatorial; C5 on C4 equatorial; C10 on C4 axial; C15 on C16 equatorial; Br17 on C16 axial; C19 on C18 axial; Cl20 on C18 equatorial, 7.20

O=C(Nc1cocn1)C1CCN(B(O)O)CC1

1: O1-C2-N3-C4 -1°; C2-N3-C4-C5 1°; O1-C2-C9-C10 70°; C11-N12-B13-O14 -179°; N12-B13-O14-H26 0°; C2 on C9 equatorial; B13 on N12 equatorial, 0.00
2: O1-C2-N3-C4 0°; C2-N3-C4-C5 0°; O1-C2-C9-C10 -177°; C11-N12-B13-O14 -179°; N12-B13-O14-H26 0°; C2 on C9 equatorial; B13 on N12 equatorial, 0.35
3: O1-C2-N3-C4 175°; C2-N3-C4-C5 15°; O1-C2-C9-C10 97°; C11-N12-B13-O14 1°; N12-B13-O14-H26 -180°; C2 on C9 equatorial; B13 on N12 equatorial, 4.91
4: O1-C2-N3-C4 -1°; C2-N3-C4-C5 1°; O1-C2-C9-C10 -158°; C11-N12-B13-O14 178°; N12-B13-O14-H26 180°, 7.09